Calculated geometry (isolated molecules, Å, at the energy minimum)

C=C/C=C(/N)C(=O)C(F)(F)F, C6H6F3NO:

17
C=C/C=C(/N)C(=O)C(F)(F)F
C -3.2918 -0.1106 -0.2407
C -2.0097 0.2717 -0.1368
C -0.9273 -0.6778 -0.2606
C 0.4071 -0.4487 -0.1842
N 1.3357 -1.4938 -0.1398
C 0.9484 0.9184 0.0072
O 0.3827 1.9369 -0.3059
C 2.3514 1.0468 0.6594
F 2.6567 2.3144 0.8625
F 2.4090 0.4098 1.8248
F 3.2902 0.5253 -0.1502
H -4.0963 0.6027 -0.1467
H -3.5575 -1.1429 -0.4274
H -1.7694 1.3100 0.0313
H -1.2287 -1.7142 -0.3867
H 0.9270 -2.3952 -0.3242
H 2.1726 -1.3528 -0.6817

Rotational constants (GHz): 2.151, 0.660, 0.568

C=C/C=C(/N)C(=O)C1CCC1, C9H13NO:

24
C=C/C=C(/N)C(=O)C1CCC1
C 2.7971 -2.0887 0.6548
C 1.6705 -1.3959 0.4208
C 0.3722 -2.0297 0.4019
C -0.8662 -1.5030 0.2207
N -1.9908 -2.3150 0.1985
C -1.2335 -0.0575 0.0688
O -2.3602 0.2019 -0.3228
C -0.2597 1.0416 0.3944
C 0.5223 1.4896 -0.8847
C -0.4988 2.6339 -1.0593
C -0.9188 2.4383 0.4118
H 2.7692 -3.1520 0.8535
H 3.7624 -1.6056 0.6539
H 1.7531 -0.3401 0.2169
H 0.4047 -3.1097 0.5206
H -1.8408 -3.2589 -0.1110
H -2.7865 -1.8634 -0.2246
H 0.3400 0.7677 1.2586
H 0.6186 0.7598 -1.6865
H 1.5108 1.8611 -0.6189
H -1.3017 2.3509 -1.7352
H -0.1063 3.6054 -1.3483
H -0.3767 3.1038 1.0809
H -1.9808 2.4654 0.6353

Rotational constants (GHz): 1.474, 0.859, 0.585

C=C/C=C(\N)C(=O)[C@@H]1CO1, C7H9NO2:

19
C=C/C=C(\N)C(=O)[C@@H]1CO1
C -1.3483 -0.2562 -3.2501
C -1.5624 0.0052 -1.9517
C -0.5126 0.0159 -0.9588
C -0.6932 0.3745 0.3374
N -1.8974 0.7701 0.8854
C 0.4130 0.3574 1.3263
O 0.2435 0.8480 2.4273
C 1.7270 -0.2875 0.9920
C 2.5177 -0.8205 2.1078
O 2.8690 0.4083 1.4894
H -2.1599 -0.2719 -3.9616
H -0.3527 -0.4603 -3.6211
H -2.5762 0.1957 -1.6201
H 0.4750 -0.2615 -1.2914
H -2.5303 1.2515 0.2721
H -1.7775 1.2196 1.7806
H 1.8608 -0.7238 0.0140
H 2.1103 -0.7214 3.1048
H 3.1943 -1.6432 1.9175

Rotational constants (GHz): 2.467, 0.740, 0.592